Reaction enthalpies from bond strengths (calculated, isolated molecules, 298.15 K, bond dissociation enthalpies in kJ/mol, machine-learned potential, ±2 kJ/mol)

CC(=O)NC1COC(=O)C1 + S -> CC(=O)NC1COC(=O)C1S + [H][H]; broken C-H in CC(=O)NC1COC(=O)C1 407.0, S-H in S 380.5; formed C-S in CC(=O)NC1COC(=O)C1S 298.6, H-H in [H][H] 435.4; ΔH 787.5 - 734.0 = 53.5 kJ/mol

CC(C)(C)COC(=O)C(O)CN + ClCl -> CC(C)(C)C(Cl)OC(=O)C(O)CN + Cl; broken C-H in CC(C)(C)COC(=O)C(O)CN 416.4, Cl-Cl in ClCl 242.0; formed C-Cl in CC(C)(C)C(Cl)OC(=O)C(O)CN 348.2, H-Cl in Cl 431.1; ΔH 658.4 - 779.3 = -120.9 kJ/mol